Bond strengths of C=Cc1nncc(Cc2ncncc2OC(F)(F)F)n1 (calculated, gas phase, 298.15 K, ±0.7 kcal/mol):

bond	radicals formed	bond dissociation enthalpy (kcal/mol)
C-C	vinyl radical ([CH]=C) + FC(F)(F)Oc1cncnc1Cc1cnn[c]n1	117.0
C-C	C=Cc1n[c]cnn1 + [CH2]c1ncncc1OC(F)(F)F	87.5
C-C	[CH2]c1cnnc(C=C)n1 + FC(F)(F)Oc1[c]ncnc1	89.5
C-O	C=Cc1nncc(Cc2[c]cncn2)n1 + [O]C(F)(F)F	109.1
C-O	C=Cc1nncc(Cc2ncncc2[O])n1 + F[C](F)F	81.1
C-F	C=Cc1nncc(Cc2ncncc2O[C](F)F)n1 + fluorine atom ([F])	127.7
C-H	[CH]=Cc1nncc(Cc2ncncc2OC(F)(F)F)n1 + hydrogen atom ([H])	112.7
C-H	C=[C]c1nncc(Cc2ncncc2OC(F)(F)F)n1 + hydrogen atom ([H])	109.0
C-H	C=Cc1nn[c]c(Cc2ncncc2OC(F)(F)F)n1 + hydrogen atom ([H])	108.7
C-H	C=Cc1nncc([CH]c2ncncc2OC(F)(F)F)n1 + hydrogen atom ([H])	89.0
C-H	C=Cc1nncc(Cc2n[c]ncc2OC(F)(F)F)n1 + hydrogen atom ([H])	110.2
C-H	C=Cc1nncc(Cc2ncn[c]c2OC(F)(F)F)n1 + hydrogen atom ([H])	107.2